Electron affinities of radicals (computed, isolated molecules, 298.15 K, machine-learned potential, ±0.5 kcal/mol)

radical,anion,electron affinity (kcal/mol)
CN(C)C=CC([NH])=O,CN(C)C=CC([NH-])=O,59.5
CN(C)C=CC([O])=O,CN(C)C=CC(=O)[O-],71.4